# Computed deprotonation enthalpies (isolated molecules, 298.15 K, machine-learned potential, ±2 kJ/mol)

## C#CC1C=CCC=C1

ion formed,atom,deprotonation enthalpy (kJ/mol)
[C-]#CC1C=CCC=C1,C,1581

## CC(=O)C1C=CCC=C1

ion formed,atom,deprotonation enthalpy (kJ/mol)
CC(=O)[C-]1C=CCC=C1,C,1449
[CH2-]C(=O)C1C=CCC=C1,C,1525